# Calculated proton affinities of CCC1NC1N(C)C (isolated molecules, 298.15 K, machine-learned potential, ±1.9 kJ/mol)

ion formed,atom,proton affinity (kJ/mol)
CCC1NC1[NH+](C)C,N,960.0